Bond dissociation enthalpy by substituent, computed (gas phase, 298.15 K, ±2 kJ/mol):

substituent	molecule	product	bond dissociation enthalpy (kJ/mol)
tert-butyl	CC(=O)Oc1ccc(C(C)(C)C)nn1	CC(=O)Oc1[c]cc(C(C)(C)C)nn1 + [H]	468.8
isopropyl	CC(=O)Oc1ccc(C(C)C)nn1	CC(=O)Oc1[c]cc(C(C)C)nn1 + [H]	469.5
ethyl	CCc1ccc(OC(C)=O)nn1	CCc1c[c]c(OC(C)=O)nn1 + [H]	470.0
dimethylamino	CC(=O)Oc1ccc(N(C)C)nn1	CC(=O)Oc1[c]cc(N(C)C)nn1 + [H]	470.0
methyl	CC(=O)Oc1ccc(C)nn1	CC(=O)Oc1[c]cc(C)nn1 + [H]	470.1
aminomethyl	CC(=O)Oc1ccc(CN)nn1	CC(=O)Oc1[c]cc(CN)nn1 + [H]	470.3
phenyl	CC(=O)Oc1ccc(-c2ccccc2)nn1	CC(=O)Oc1[c]cc(-c2ccccc2)nn1 + [H]	470.3
cyclopropyl	CC(=O)Oc1ccc(C2CC2)nn1	CC(=O)Oc1[c]cc(C2CC2)nn1 + [H]	470.5
benzyl	CC(=O)Oc1ccc(Cc2ccccc2)nn1	CC(=O)Oc1[c]cc(Cc2ccccc2)nn1 + [H]	470.6
vinyl	C=Cc1ccc(OC(C)=O)nn1	C=Cc1c[c]c(OC(C)=O)nn1 + [H]	470.7
H	CC(=O)Oc1cccnn1	CC(=O)Oc1[c]ccnn1 + [H]	470.7
ethynyl	C#Cc1ccc(OC(C)=O)nn1	C#Cc1c[c]c(OC(C)=O)nn1 + [H]	470.9
acetyl	CC(=O)Oc1ccc(C(C)=O)nn1	CC(=O)Oc1[c]cc(C(C)=O)nn1 + [H]	471.2
bromo	CC(=O)Oc1ccc(Br)nn1	CC(=O)Oc1[c]cc(Br)nn1 + [H]	471.6
methoxycarbonyl	COC(=O)c1ccc(OC(C)=O)nn1	COC(=O)c1c[c]c(OC(C)=O)nn1 + [H]	471.6
amino	CC(=O)Oc1ccc(N)nn1	CC(=O)Oc1[c]cc(N)nn1 + [H]	471.7
formyl	CC(=O)Oc1ccc(C=O)nn1	CC(=O)Oc1[c]cc(C=O)nn1 + [H]	471.8
methylthio	CSc1ccc(OC(C)=O)nn1	CSc1c[c]c(OC(C)=O)nn1 + [H]	472.0
methylsulfonyl	CC(=O)Oc1ccc(S(C)(=O)=O)nn1	CC(=O)Oc1[c]cc(S(C)(=O)=O)nn1 + [H]	472.0
mercapto	CC(=O)Oc1ccc(S)nn1	CC(=O)Oc1[c]cc(S)nn1 + [H]	472.2
chloro	CC(=O)Oc1ccc(Cl)nn1	CC(=O)Oc1[c]cc(Cl)nn1 + [H]	472.3
cyano	CC(=O)Oc1ccc(C#N)nn1	CC(=O)Oc1[c]cc(C#N)nn1 + [H]	472.5
methoxy	COc1ccc(OC(C)=O)nn1	COc1c[c]c(OC(C)=O)nn1 + [H]	472.7
carbamoyl	CC(=O)Oc1ccc(C(N)=O)nn1	CC(=O)Oc1[c]cc(C(N)=O)nn1 + [H]	472.7
trifluoromethyl	CC(=O)Oc1ccc(C(F)(F)F)nn1	CC(=O)Oc1[c]cc(C(F)(F)F)nn1 + [H]	472.9
hydroxymethyl	CC(=O)Oc1ccc(CO)nn1	CC(=O)Oc1[c]cc(CO)nn1 + [H]	473.0
acetoxy	CC(=O)Oc1ccc(OC(C)=O)nn1	CC(=O)Oc1[c]cc(OC(C)=O)nn1 + [H]	473.4
acetamido	CC(=O)Nc1ccc(OC(C)=O)nn1	CC(=O)Nc1c[c]c(OC(C)=O)nn1 + [H]	473.5
fluoro	CC(=O)Oc1ccc(F)nn1	CC(=O)Oc1[c]cc(F)nn1 + [H]	473.8
hydroxy	CC(=O)Oc1ccc(O)nn1	CC(=O)Oc1[c]cc(O)nn1 + [H]	473.9
nitro	CC(=O)Oc1ccc([N+](=O)[O-])nn1	CC(=O)Oc1[c]cc([N+](=O)[O-])nn1 + [H]	474.1
carboxy	CC(=O)Oc1ccc(C(=O)O)nn1	CC(=O)Oc1[c]cc(C(=O)O)nn1 + [H]	474.2

substituent	molecule	product	bond dissociation enthalpy (kJ/mol)
methyl	CCC(=O)N(C)CCO	CCC(=O)[N]CCO + [CH3]	365.5
cyclopropyl	CN(CCO)C(=O)CC1CC1	[CH3] + O=C(CC1CC1)[N]CCO	367.8
tert-butyl	CN(CCO)C(=O)CC(C)(C)C	[CH3] + CC(C)(C)CC(=O)[N]CCO	368.4
methoxycarbonyl	COC(=O)CC(=O)N(C)CCO	COC(=O)CC(=O)[N]CCO + [CH3]	369.3
allyl	C=CCCC(=O)N(C)CCO	C=CCCC(=O)[N]CCO + [CH3]	369.3
vinyl	C=CCC(=O)N(C)CCO	C=CCC(=O)[N]CCO + [CH3]	369.4
isopropyl	CC(C)CC(=O)N(C)CCO	CC(C)CC(=O)[N]CCO + [CH3]	369.5
ethyl	CCCC(=O)N(C)CCO	CCCC(=O)[N]CCO + [CH3]	369.5
amino	CN(CCO)C(=O)CN	[CH3] + NCC(=O)[N]CCO	369.8
H	CC(=O)N(C)CCO	CC(=O)[N]CCO + [CH3]	370.1
mercapto	CN(CCO)C(=O)CS	[CH3] + O=C(CS)[N]CCO	370.5
acetamido	CC(=O)NCC(=O)N(C)CCO	CC(=O)NCC(=O)[N]CCO + [CH3]	372.2
trifluoromethyl	CN(CCO)C(=O)CC(F)(F)F	[CH3] + O=C(CC(F)(F)F)[N]CCO	372.2
acetoxy	CC(=O)OCC(=O)N(C)CCO	CC(=O)OCC(=O)[N]CCO + [CH3]	372.2
propynyl	CC#CCC(=O)N(C)CCO	CC#CCC(=O)[N]CCO + [CH3]	372.5
phenyl	CN(CCO)C(=O)Cc1ccccc1	[CH3] + O=C(Cc1ccccc1)[N]CCO	372.6
bromo	CN(CCO)C(=O)CBr	[CH3] + O=C(CBr)[N]CCO	372.8
formyl	CN(CCO)C(=O)CC=O	[CH3] + O=CCC(=O)[N]CCO	373.1
ethynyl	C#CCC(=O)N(C)CCO	C#CCC(=O)[N]CCO + [CH3]	373.3
chloro	CN(CCO)C(=O)CCl	[CH3] + O=C(CCl)[N]CCO	373.5
4-chlorophenyl	CN(CCO)C(=O)Cc1ccc(Cl)cc1	[CH3] + O=C(Cc1ccc(Cl)cc1)[N]CCO	373.5
methylthio	CSCC(=O)N(C)CCO	CSCC(=O)[N]CCO + [CH3]	373.7
nitro	CN(CCO)C(=O)C[N+](=O)[O-]	[CH3] + O=C(C[N+](=O)[O-])[N]CCO	374.9
carboxy	CN(CCO)C(=O)CC(=O)O	[CH3] + O=C(O)CC(=O)[N]CCO	375.5
fluoro	CN(CCO)C(=O)CF	[CH3] + O=C(CF)[N]CCO	375.6
cyano	CN(CCO)C(=O)CC#N	[CH3] + N#CCC(=O)[N]CCO	376.0
hydroxymethyl	CN(CCO)C(=O)CCO	[CH3] + O=C(CCO)[N]CCO	376.0
methoxy	COCC(=O)N(C)CCO	COCC(=O)[N]CCO + [CH3]	376.4
benzyl	CN(CCO)C(=O)CCc1ccccc1	[CH3] + O=C(CCc1ccccc1)[N]CCO	376.7
hydroxy	CN(CCO)C(=O)CO	[CH3] + O=C(CO)[N]CCO	377.1
acetyl	CC(=O)CC(=O)N(C)CCO	CC(=O)CC(=O)[N]CCO + [CH3]	379.3
aminomethyl	CN(CCO)C(=O)CCN	[CH3] + NCCC(=O)[N]CCO	379.9
methylsulfonyl	CN(CCO)C(=O)CS(C)(=O)=O	[CH3] + CS(=O)(=O)CC(=O)[N]CCO	381.0
dimethylamino	CN(C)CC(=O)N(C)CCO	CN(C)CC(=O)[N]CCO + [CH3]	382.0
carbamoyl	CN(CCO)C(=O)CC(N)=O	[CH3] + NC(=O)CC(=O)[N]CCO	382.9